**Computed reaction enthalpies from bond strengths (isolated molecules, 298.15 K, bond dissociation enthalpies in kcal/mol, from a machine-learned potential, ±0.6 kcal/mol)**

COC(=O)c1ccc2c(Br)c[nH]c2c1 + N (ammonia) → NBr + COC(=O)c1ccc2cc[nH]c2c1
Broken: Br-C in COC(=O)c1ccc2c(Br)c[nH]c2c1 87.7, N-H in N (ammonia) 107.2
Formed: Br-N in NBr 52.1, C-H in COC(=O)c1ccc2cc[nH]c2c1 120.0
ΔH = 194.9 - 172.1 = 22.8 kcal/mol

COC(=O)c1ccc2c(C(=O)OC)c[nH]c2c1 + OO (hydrogen peroxide) → COC(=O)O + COC(=O)c1c[nH]c2cc(O)ccc12
Broken: C-C in COC(=O)c1ccc2c(C(=O)OC)c[nH]c2c1 109.0, O-O in OO (hydrogen peroxide) 50.1
Formed: C-O in COC(=O)O 111.9, C-O in COC(=O)c1c[nH]c2cc(O)ccc12 111.2
ΔH = 159.1 - 223.1 = -64.0 kcal/mol

COC(=O)c1ccc2c(C(C)C)c[nH]c2c1 + F (hydrogen fluoride) → CC(C)c1c[nH]c2cc(F)ccc12 + COC=O (methyl formate)
Broken: C-C in COC(=O)c1ccc2c(C(C)C)c[nH]c2c1 108.7, F-H in F (hydrogen fluoride) 136.3
Formed: C-F in CC(C)c1c[nH]c2cc(F)ccc12 125.9, C-H in COC=O (methyl formate) 99.4
ΔH = 245.0 - 225.3 = 19.7 kcal/mol

COC(=O)c1ccc2c(C(N)=O)c[nH]c2c1 + Cl (hydrogen chloride) → NCl + COC(=O)c1ccc2c(C=O)c[nH]c2c1
Broken: N-C in COC(=O)c1ccc2c(C(N)=O)c[nH]c2c1 96.6, Cl-H in Cl (hydrogen chloride) 103.0
Formed: N-Cl in NCl 61.3, C-H in COC(=O)c1ccc2c(C=O)c[nH]c2c1 90.1
ΔH = 199.6 - 151.4 = 48.2 kcal/mol

COC(=O)c1ccc2c(C=O)c[nH]c2c1 + C (methane) → CC(=O)c1ccc2c(C=O)c[nH]c2c1 + CO (methanol)
Broken: C-O in COC(=O)c1ccc2c(C=O)c[nH]c2c1 100.5, C-H in C (methane) 104.7
Formed: C-C in CC(=O)c1ccc2c(C=O)c[nH]c2c1 85.2, O-H in CO (methanol) 104.7
ΔH = 205.2 - 189.9 = 15.3 kcal/mol